# Reaction energies, computed (gas phase, 298.15 K, ±0.6 to 1.2 kcal/mol)

reaction	type	ΔH (kcal/mol)	Gibbs energy of reaction (kcal/mol)
CCc1c[nH]cc1Oc1cc(C=NO)ccc1[N+](=O)[O-] + C (methane) -> CC (ethane) + Cc1c[nH]cc1Oc1cc(C=NO)ccc1[N+](=O)[O-]	exchange of groups with methane	3.1	1.7
CCc1c[nH]cc1Oc1cc(C=NO)ccc1[N+](=O)[O-] + ClCl (chlorine) -> CCc1c[nH]cc1Oc1c([N+](=O)[O-])ccc(C=NO)c1Cl + Cl (hydrogen chloride)	chlorination of the aromatic ring	-24.0	-23.4
CCc1c[nH]cc1Oc1cc(C=NO)ccc1[N+](=O)[O-] + [H][H] (hydrogen) -> CCc1c[nH]cc1Oc1cc(CNO)ccc1[N+](=O)[O-]	hydrogenation of the C=N bond	-11.8	-3.0
CCc1c[nH]cc1Oc1cc(C=NO)ccc1[N+](=O)[O-] + O[N+](=O)[O-] (nitric acid) -> CCc1c(Oc2cc(C=NO)ccc2[N+](=O)[O-])c[nH]c1[N+](=O)[O-] + O (water)	nitration of the aromatic ring with nitric acid	-31.1	-28.7
Cc1nc(NC(=O)N(OC=NO)c2nnnn2C(=O)P(C)C)co1 + [H][H] (hydrogen) -> Cc1nc(NC(=O)N(OC=NO)c2nnnn2C(O)P(C)C)co1	hydrogenation of the C=O bond	-12.4	-3.5
Cc1nc(NC(=O)N(OC=NO)c2nnnn2C(=O)P(C)C)co1 + ClCl (chlorine) -> CP(C)C(=O)n1nnnc1N(OC=NO)C(=O)Nc1coc(CCl)n1 + Cl (hydrogen chloride)	chlorination of a saturated carbon	-20.3	-19.4
Cc1nc(NC(=O)N(OC=NO)c2nnnn2C(=O)P(C)C)co1 + CN (methylamine) -> CN=C(n1nnnc1N(OC=NO)C(=O)Nc1coc(C)n1)P(C)C + O (water)	imine formation with methylamine	1.7	2.9
Cc1nc(NC(=O)N(OC=NO)c2nnnn2C(=O)P(C)C)co1 + NO (hydroxylamine) -> Cc1nc(NC(=O)N(OC=NO)c2nnnn2C(=NO)P(C)C)co1 + O (water)	oxime formation	-1.8	-0.4
C=CC1CCCC(O)O1 + C (methane) -> C=C (ethylene) + CC1CCCC(O)O1	exchange of groups with methane	3.6	2.7
C=CC1CCCC(O)O1 + ClCl (chlorine) -> C=CC1CC(Cl)CC(O)O1 + Cl (hydrogen chloride)	chlorination of a saturated carbon	-31.5	-31.0
C=CC1CCCC(O)O1 + Cl (hydrogen chloride) -> CC(Cl)C1CCCC(O)O1	addition of hydrogen chloride to the C=C bond	-17.2	-6.5
C=CC1CCCC(O)O1 -> C=CC1CCCC(=O)O1 + [H][H] (hydrogen)	loss of hydrogen from the alcohol	8.6	-0.6
O=C(O)c1cccc(F)n1 + CO (methanol) -> COC(=O)c1cccc(F)n1 + O (water)	esterification with methanol	-2.6	-1.7
O=C(O)c1cccc(F)n1 + O[N+](=O)[O-] (nitric acid) -> O=C(O)c1nc(F)ccc1[N+](=O)[O-] + O (water)	nitration of the aromatic ring with nitric acid	-17.8	-16.7
O=C(O)c1cccc(F)n1 + CN (methylamine) -> CNC(=O)c1cccc(F)n1 + O (water)	condensation of the acid with methylamine	-10.4	-10.1
O=C(O)c1cccc(F)n1 + ClCl (chlorine) -> O=C(O)c1ccc(Cl)c(F)n1 + Cl (hydrogen chloride)	chlorination of the aromatic ring	-25.3	-24.8